Distorted molecules, calculated positions (Å) and forces (eV/Å, ±0.009). Atoms in the order of the SMILES, hydrogens last

Cc1ccc(N2C[C@H]2c2ccccc2)cc1

Energy above the relaxed shape: 0.381 eV

31
positions, forces
C -0.437 5.312 -0.439 1.425 1.073 -1.166
C -0.529 3.853 -0.230 -0.688 -1.407 0.680
C -1.486 3.307 0.694 2.652 0.012 -2.531
C -1.543 1.955 0.853 -1.527 -0.838 1.602
C -0.725 1.078 0.172 0.339 -1.153 0.192
N -0.853 -0.328 0.349 -0.286 -0.290 -0.258
C -0.846 -0.906 1.686 -0.526 0.598 0.345
C 0.303 -1.109 0.777 0.622 1.571 0.635
C 0.608 -2.371 0.157 0.302 -2.097 -1.463
C -0.344 -3.058 -0.611 -0.725 1.055 0.186
C -0.073 -4.267 -1.204 0.148 -1.003 -0.042
C 1.153 -4.892 -1.005 0.227 0.718 0.136
C 2.121 -4.226 -0.266 0.685 -0.478 -0.295
C 1.875 -2.980 0.261 -0.777 0.997 1.055
C 0.195 1.566 -0.720 0.752 0.253 -0.931
C 0.281 2.950 -0.921 0.524 0.358 -0.271
H 0.404 5.568 -1.157 -0.965 -0.433 0.656
H -1.346 5.721 -0.886 0.033 0.068 0.303
H -0.157 5.848 0.470 -0.418 -0.007 0.074
H -2.100 3.963 1.193 -1.378 1.193 1.201
H -2.271 1.533 1.575 0.489 0.248 -0.546
H -1.539 -1.725 1.856 0.075 0.146 -0.071
H -0.745 -0.181 2.496 0.105 -0.360 -0.063
H 1.185 -0.518 1.025 -0.122 -0.016 0.028
H -1.326 -2.598 -0.765 0.388 -0.113 0.102
H -0.823 -4.787 -1.780 -0.145 0.141 -0.082
H 1.406 -5.832 -1.440 -0.127 -0.511 -0.254
H 3.109 -4.671 -0.145 -0.302 0.089 0.043
H 2.600 -2.490 0.899 0.247 -0.007 -0.198
H 0.839 0.882 -1.301 -0.415 0.424 0.470
H 1.045 3.335 -1.625 -0.612 -0.234 0.465

Bond to hydrogen, length, relaxed length, force on H away from its neighbour:
C1–H17 1.135 1.088 -1.228
C1–H18 1.092 1.090 -0.126
C1–H19 1.092 1.088 -0.049
C3–H20 1.028 1.082 2.168
C4–H21 1.109 1.082 -0.771
C7–H22 1.086 1.081 -0.169
C7–H23 1.092 1.083 -0.276
C8–H24 1.090 1.085 -0.101
C10–H25 1.095 1.082 -0.410
C11–H26 1.079 1.081 0.077
C12–H27 1.066 1.082 0.524
C13–H28 1.090 1.081 -0.305
C14–H29 1.083 1.083 0.046
C15–H30 1.105 1.082 -0.752
C16–H31 1.108 1.082 -0.799

COC/C=C\N(C)CC=O

Energy above the relaxed shape: 5.463 eV

23
positions, forces
C 1.910 -1.898 1.569 5.016 0.386 1.041
O 0.629 -1.860 1.034 6.483 -4.948 -2.865
C 0.003 -0.906 1.527 -5.866 7.399 5.274
C -1.287 -0.823 0.864 -2.780 -6.826 7.275
C -1.756 -0.060 0.036 -5.624 7.391 -11.224
N -1.058 0.870 -0.920 1.507 -4.999 4.697
C -1.685 1.798 -1.738 6.970 -0.751 -1.934
C 0.350 0.431 -1.241 -6.163 -3.540 1.821
C 1.295 1.339 -0.900 3.580 3.853 1.060
O 1.211 2.392 -0.306 -0.657 0.041 0.243
H 2.024 -2.056 2.630 -1.379 -1.064 0.784
H 2.651 -2.613 1.124 -1.484 0.314 -0.198
H 2.634 -0.952 1.722 -2.206 -0.616 -1.783
H -0.257 -1.072 2.664 0.742 0.382 -1.535
H 0.316 0.228 1.480 0.920 -1.987 -0.083
H -2.269 -1.485 1.352 3.169 1.481 -1.225
H -2.940 -0.112 -0.461 3.186 0.022 2.144
H -1.887 1.447 -2.695 -0.526 -0.568 -2.025
H -2.428 2.194 -1.321 -6.281 2.921 3.332
H -0.911 2.590 -1.746 -0.673 0.229 -0.838
H 0.619 -0.598 -0.735 -0.655 1.864 -0.919
H 0.273 0.217 -2.248 0.812 -0.424 -2.489
H 2.251 1.072 -1.254 1.908 -0.561 -0.555

Bond to hydrogen, length, relaxed length, force on H away from its neighbour:
C1–H11 1.079 1.094 0.781
C1–H12 1.122 1.087 -1.102
C1–H13 1.201 1.096 -2.042
C3–H14 1.178 1.095 -1.699
C3–H15 1.177 1.098 -1.666
C4–H16 1.281 1.080 -3.662
C5–H17 1.285 1.085 -3.765
C7–H18 1.039 1.098 2.159
C7–H19 0.940 1.087 7.677
C7–H20 1.107 1.090 -0.301
C8–H21 1.178 1.093 -2.173
C8–H22 1.032 1.102 2.455
C9–H23 1.054 1.107 2.059

CCCC(=O)[C@H](O)OC

Energy above the relaxed shape: 7.330 eV

21
positions, forces
C -1.736 -3.022 -0.487 -0.094 4.298 4.493
C -0.761 -1.955 0.534 -5.913 -11.768 8.499
C -0.204 -0.984 -0.092 1.481 9.661 -10.456
C 0.425 0.054 0.576 7.141 -0.661 7.739
O 0.774 -0.269 1.759 -1.182 1.577 -0.712
C 1.200 1.295 0.151 -1.277 0.524 -2.107
O 2.205 1.986 1.052 -4.778 -3.018 -0.825
O -0.061 2.094 -0.200 2.842 -4.293 3.456
C 0.453 3.162 -0.740 4.960 2.459 -2.725
H -2.393 -2.226 -0.955 0.403 -1.649 0.384
H -1.026 -3.426 -1.081 1.680 -1.537 -2.296
H -2.157 -3.717 0.273 -0.129 0.515 -1.153
H -1.633 -1.763 1.542 2.888 0.166 -3.141
H 0.157 -2.618 1.205 -2.712 1.604 -2.097
H 0.493 -1.232 -1.040 -1.772 0.381 1.682
H -0.981 -0.059 -0.483 0.510 -2.646 -0.425
H 1.790 1.060 -0.758 -0.571 0.561 0.137
H 1.667 1.625 1.807 1.482 0.701 0.692
H 0.886 2.868 -1.753 0.698 0.389 1.036
H -0.329 3.609 -1.098 -4.371 4.030 -1.481
H 1.180 3.841 -0.155 -1.285 -1.294 -0.699

Bond to hydrogen, length, relaxed length, force on H away from its neighbour:
C1–H10 1.133 1.091 -1.550
C1–H11 1.010 1.090 3.146
C1–H12 1.113 1.088 -1.060
C2–H13 1.347 1.090 -4.198
C2–H14 1.316 1.091 -3.768
C3–H15 1.203 1.095 -2.432
C3–H16 1.270 1.093 -2.109
C6–H17 1.109 1.097 -0.535
O7–H18 0.995 0.968 -0.531
C9–H19 1.140 1.093 -0.756
C9–H20 0.969 1.085 5.932
C9–H21 1.154 1.089 -1.925

C#C[C@H]1C[C@@H]1c1ccncc1

Energy above the relaxed shape: 1.426 eV

20
positions, forces
C -2.881 -2.688 -1.521 -0.879 -1.338 0.210
C -2.176 -1.754 -1.234 0.491 1.179 -0.847
C -1.336 -0.552 -1.121 0.005 -1.817 -1.972
C -1.850 0.643 -0.365 1.678 2.111 -2.566
C -0.847 -0.292 0.203 0.738 2.017 3.422
C 0.512 0.322 0.443 1.065 -6.111 -2.183
C 1.655 -0.482 0.082 0.222 2.696 1.608
C 2.981 -0.035 0.408 -5.028 -4.028 -2.880
N 3.154 1.055 0.964 1.976 5.564 3.316
C 2.123 1.792 1.389 -0.725 0.479 -0.320
C 0.787 1.399 1.132 1.331 4.502 2.150
H -3.511 -3.579 -1.626 0.719 1.021 0.039
H -0.596 -0.384 -1.936 -0.887 -0.192 0.593
H -1.567 1.652 -0.840 -0.112 -1.697 1.094
H -2.838 0.596 -0.125 -2.362 -0.195 0.972
H -1.270 -0.846 1.071 0.652 0.079 -0.914
H 1.553 -1.403 -0.359 -0.459 -1.934 -1.122
H 3.729 -0.639 0.021 1.909 -0.791 -0.243
H 2.302 2.801 1.868 0.050 -1.489 -0.530
H 0.035 2.108 1.435 -0.382 -0.056 0.175

Bond to hydrogen, length, relaxed length, force on H away from its neighbour:
C1–H12 1.096 1.062 -1.247
C3–H13 1.114 1.081 -1.052
C4–H14 1.151 1.080 -1.967
C4–H15 1.018 1.079 2.531
C5–H16 1.113 1.082 -1.000
C7–H17 1.026 1.082 2.263
C8–H18 1.036 1.082 1.930
C10–H19 1.131 1.082 -1.545
C11–H20 1.077 1.082 0.279

C[Si](C)(C)CC(=S)Oc1ccccc1

Energy above the relaxed shape: 0.159 eV

30
positions, forces
C -2.299 1.119 3.202 1.564 -1.042 1.437
Si -1.860 0.810 1.415 0.084 -0.074 0.030
C -1.769 -1.019 1.063 -0.021 0.008 -0.018
C -3.094 1.627 0.286 -0.038 0.016 0.012
C -0.143 1.580 1.133 0.006 0.027 0.001
C 0.479 1.086 -0.118 0.004 -0.020 0.009
S 0.214 1.684 -1.611 -0.006 0.000 -0.017
O 1.258 0.015 0.154 0.001 0.011 0.004
C 1.906 -0.632 -0.899 -0.003 0.024 0.016
C 1.359 -1.801 -1.395 0.017 -0.022 -0.038
C 2.041 -2.486 -2.396 -0.042 0.009 0.036
C 3.250 -2.000 -2.878 0.044 0.002 -0.027
C 3.785 -0.825 -2.358 -0.023 0.001 0.012
C 3.113 -0.132 -1.359 0.006 -0.007 -0.011
H -3.291 0.727 3.430 0.043 -0.051 0.072
H -2.306 2.187 3.425 0.063 -0.026 0.070
H -1.515 0.592 3.941 -1.726 1.155 -1.613
H -1.602 -1.197 -0.001 0.001 0.001 0.002
H -0.959 -1.495 1.616 0.009 -0.003 0.013
H -2.704 -1.510 1.338 0.005 0.005 -0.004
H -4.080 1.172 0.398 0.016 0.004 -0.003
H -2.788 1.532 -0.756 0.004 -0.004 0.008
H -3.188 2.690 0.509 0.001 0.000 -0.002
H 0.489 1.327 1.986 -0.005 -0.002 0.001
H -0.273 2.659 1.076 -0.002 -0.007 0.001
H 0.420 -2.160 -1.003 -0.014 -0.003 0.006
H 1.624 -3.399 -2.797 0.001 -0.008 -0.001
H 3.777 -2.534 -3.656 -0.009 0.006 0.010
H 4.726 -0.446 -2.730 0.017 0.004 -0.007
H 3.504 0.786 -0.946 0.002 -0.001 0.003

Bond to hydrogen, length, relaxed length, force on H away from its neighbour:
C1–H15 1.091 1.091 -0.006
C1–H16 1.091 1.091 -0.012
C1–H17 1.199 1.090 -2.630
C3–H18 1.092 1.092 -0.002
C3–H19 1.090 1.090 0.015
C3–H20 1.091 1.091 -0.008
C4–H21 1.092 1.092 -0.016
C4–H22 1.090 1.090 -0.006
C4–H23 1.090 1.090 0.000
C5–H24 1.091 1.091 -0.002
C5–H25 1.088 1.088 -0.007
C10–H26 1.079 1.079 0.015
C11–H27 1.081 1.081 0.007
C12–H28 1.081 1.081 -0.015
C13–H29 1.081 1.081 0.019
C14–H30 1.080 1.080 0.001

Nc1ccc([C@H]2C[C@@H]2CO)cc1

Energy above the relaxed shape: 5.702 eV

25
positions, forces
N -1.604 -4.160 -0.148 13.770 4.288 -1.873
C -1.116 -2.743 -0.011 5.903 -8.561 -0.042
C 0.342 -2.537 0.063 -4.037 4.109 -0.664
C 0.626 -1.102 0.090 0.301 -0.555 1.421
C -0.371 -0.066 0.327 -0.180 -2.184 -1.408
C 0.085 1.447 0.504 -2.448 -6.791 -1.778
C 1.184 1.695 1.336 2.783 -0.045 4.064
C 1.302 1.936 -0.062 4.093 -1.244 -7.221
C 1.306 3.318 -0.858 -6.369 -4.474 3.386
O 0.765 3.279 -2.110 -3.819 -3.334 -0.818
C -1.828 -0.560 0.212 5.956 7.384 0.802
C -2.006 -1.830 0.067 -7.079 0.100 -0.277
H -2.426 -4.348 0.000 -10.583 -2.430 2.317
H -0.838 -4.808 0.126 -1.681 0.577 -0.325
H 1.086 -3.273 -0.096 0.373 -0.569 -0.011
H 1.729 -0.837 0.112 -1.458 -0.105 -0.101
H -0.822 1.853 0.548 -2.954 3.101 0.246
H 1.107 2.649 1.816 0.274 0.031 1.303
H 1.702 0.781 1.815 -0.750 1.989 -0.645
H 2.051 1.082 -0.736 -2.530 2.429 2.001
H 0.766 3.921 -0.170 -0.875 1.195 0.475
H 2.183 3.632 -0.876 7.851 2.819 -0.642
H -0.066 2.565 -2.043 3.259 2.909 -0.401
H -2.526 0.264 0.155 -0.551 -0.515 0.275
H -3.075 -2.129 0.008 0.751 -0.127 -0.086

Bond to hydrogen, length, relaxed length, force on H away from its neighbour:
N1–H13 0.856 1.007 11.095
N1–H14 1.040 1.007 -1.683
C3–H15 1.059 1.083 0.659
C4–H16 1.135 1.082 -1.444
C6–H17 0.995 1.084 3.970
C7–H18 1.071 1.080 0.592
C7–H19 1.155 1.079 -2.179
C8–H20 1.321 1.082 -4.026
C9–H21 1.062 1.096 1.431
C9–H22 0.932 1.089 8.353
O10–H23 1.098 0.960 -4.384
C11–H24 1.081 1.083 -0.051
C12–H25 1.112 1.082 -0.683

CC#CC[C@H](C=O)Oc1ccccc1

Energy above the relaxed shape: 0.685 eV

26
positions, forces
C 0.156 -4.686 0.281 -0.021 0.005 -0.005
C -0.057 -3.503 -0.547 0.012 -0.050 0.033
C -0.239 -2.529 -1.232 -0.004 0.040 -0.023
C -0.431 -1.337 -2.058 -0.030 -0.011 -0.011
C 0.103 -0.068 -1.400 0.023 -0.015 0.012
C 1.574 -0.252 -1.060 -0.028 0.001 0.032
O 2.444 -0.139 -1.885 0.026 0.003 -0.026
O -0.663 0.157 -0.236 0.015 0.067 0.035
C -0.479 1.344 0.417 -0.016 -0.074 -0.042
C -1.243 1.512 1.573 0.248 0.389 -0.031
C -1.135 2.681 2.307 0.917 2.200 0.424
C -0.257 3.803 1.969 -0.818 -9.528 -6.063
C 0.488 3.519 0.752 -0.633 1.471 1.948
C 0.391 2.347 0.000 -0.210 0.123 0.369
H -0.724 -4.894 0.888 0.008 0.001 -0.004
H 0.358 -5.558 -0.338 0.001 0.004 0.002
H 1.002 -4.541 0.950 0.008 0.002 0.004
H 0.087 -1.458 -3.010 0.002 0.002 -0.006
H -1.490 -1.190 -2.268 0.011 -0.002 0.001
H 0.004 0.762 -2.103 -0.005 0.017 -0.017
H 1.784 -0.525 -0.012 -0.003 -0.002 0.002
H -1.909 0.716 1.874 -0.002 0.046 0.034
H -1.730 2.803 3.201 -0.142 -0.199 0.037
H -0.184 4.605 2.474 0.506 5.514 3.476
H 1.166 4.294 0.425 0.118 -0.067 -0.207
H 0.992 2.243 -0.890 0.017 0.066 0.029

Bond to hydrogen, length, relaxed length, force on H away from its neighbour:
C1–H15 1.089 1.089 -0.009
C1–H16 1.088 1.088 -0.004
C1–H17 1.088 1.088 0.009
C4–H18 1.091 1.091 0.006
C4–H19 1.090 1.090 -0.011
C5–H20 1.092 1.092 0.024
C6–H21 1.103 1.103 0.002
C10–H22 1.081 1.081 -0.023
C11–H23 1.081 1.081 0.086
C12–H24 0.951 1.080 6.538
C13–H25 1.080 1.080 0.089
C14–H26 1.079 1.079 -0.021